Computed positions (Å), relaxed positions (Å), forces (eV/Å, ±0.009) and work on the way back, half of force times distance (eV), distorted molecules. Atoms in the order of the SMILES, hydrogens last

OC[C@@H](CCl)c1ccc(C(F)(F)F)cc1

25
positions, relaxed positions, forces, work
O -2.41 0.92 1.95 -2.41 0.79 2.01 -5.89 -4.22 1.67 0.32
C -1.15 0.89 2.30 -1.06 0.98 2.38 6.19 4.94 2.12 0.59
C -0.12 -0.19 1.83 -0.13 -0.13 1.87 -5.75 -0.38 -3.92 -0.06
C -0.69 -1.61 2.09 -0.71 -1.51 2.09 -4.05 3.51 -1.06 0.22
Cl -1.21 -1.79 3.79 -1.16 -1.78 3.81 0.18 -0.10 -0.03 0.00
C 0.20 0.03 0.31 0.21 0.00 0.40 1.53 -1.72 2.13 0.13
C -0.90 0.23 -0.50 -0.78 0.23 -0.56 5.14 0.79 -5.21 0.46
C -0.37 0.43 -1.91 -0.45 0.33 -1.90 -2.82 -2.08 0.19 0.22
C 1.01 0.17 -2.31 0.88 0.18 -2.30 -8.80 1.90 -2.77 0.57
C 1.38 0.40 -3.67 1.24 0.34 -3.75 -3.70 -9.47 -2.48 0.64
F 1.62 1.48 -4.00 1.60 1.60 -4.04 2.34 11.42 -2.49 0.71
F 2.36 -0.38 -4.09 2.28 -0.43 -4.09 0.20 -1.08 0.13 0.02
F 0.18 0.11 -4.81 0.23 0.03 -4.56 1.98 -0.23 2.90 0.42
C 1.92 -0.08 -1.46 1.87 -0.05 -1.36 4.84 -0.68 3.12 0.02
C 1.61 -0.16 -0.17 1.53 -0.14 -0.02 -3.43 0.04 4.33 0.46
H -2.92 0.21 2.62 -2.81 0.21 2.65 1.69 2.73 -2.74 0.05
H -0.98 1.14 3.40 -0.97 1.04 3.47 -0.33 -1.10 -0.83 0.02
H -0.77 1.99 1.94 -0.74 1.93 1.96 -0.27 -2.64 0.17 0.08
H 0.69 -0.15 2.35 0.80 -0.05 2.44 5.18 0.91 3.45 0.49
H -1.67 -1.65 1.46 -1.62 -1.65 1.51 1.79 -0.52 1.01 0.07
H -0.02 -2.32 1.84 0.00 -2.29 1.84 1.91 -2.53 -0.70 -0.02
H -1.92 0.25 -0.28 -1.81 0.34 -0.25 -1.10 0.19 0.50 -0.04
H -1.25 0.41 -2.69 -1.22 0.50 -2.64 2.34 0.55 1.14 0.09
H 2.94 -0.08 -1.75 2.90 -0.16 -1.68 0.93 -0.52 -0.26 -0.01
H 2.32 -0.41 0.62 2.31 -0.32 0.71 -0.09 0.26 -0.36 0.00

Sum of the work: 5.45 eV. Energy above the relaxed shape: 5.68 eV

C#C[C@@H](Br)CCOC(F)(F)F

17
positions, relaxed positions, forces, work
C -2.00 0.83 3.24 -2.01 0.80 3.25 -0.72 0.42 1.16 0.00
C -1.46 0.28 2.33 -1.45 0.29 2.32 0.67 -0.54 -1.63 0.01
C -0.80 -0.28 1.15 -0.77 -0.29 1.18 0.97 -0.49 0.68 0.03
Br -1.68 -2.00 0.68 -1.64 -1.99 0.70 0.14 0.40 0.02 0.01
C -0.73 0.66 -0.03 -0.76 0.65 -0.02 -2.36 -0.79 -0.71 0.04
C 0.04 0.11 -1.22 0.04 0.13 -1.19 0.75 1.72 1.43 0.04
O 1.38 -0.09 -0.71 1.38 -0.06 -0.71 0.03 0.17 -0.37 0.00
C 2.27 -0.56 -1.62 2.24 -0.54 -1.62 -2.81 0.59 -0.40 0.05
F 2.39 0.26 -2.67 2.37 0.27 -2.68 -0.09 0.23 -0.52 0.00
F 1.86 -1.73 -2.08 1.88 -1.73 -2.10 0.08 -0.59 -0.46 0.01
F 3.40 -0.67 -1.08 3.43 -0.67 -1.05 2.63 -0.42 1.36 0.06
H -2.51 1.21 4.09 -2.50 1.25 4.08 0.04 0.12 0.01 0.00
H 0.22 -0.58 1.43 0.24 -0.58 1.44 -0.57 0.00 -0.12 -0.01
H -1.81 0.83 -0.36 -1.78 0.84 -0.35 1.36 0.09 0.25 0.02
H -0.30 1.58 0.30 -0.33 1.60 0.31 0.25 0.57 0.14 0.00
H -0.35 -0.80 -1.56 -0.35 -0.82 -1.55 -0.60 -1.48 -0.55 0.01
H 0.02 0.86 -1.99 0.04 0.85 -2.00 0.22 -0.01 -0.30 0.00

Sum of the work: 0.28 eV. Energy above the relaxed shape: 0.26 eV

CP(C)/C=C\C=C/C(F)F

21
positions, relaxed positions, forces, work
C -1.26 -2.85 0.26 -1.24 -2.86 0.25 0.92 -0.97 -0.79 0.02
P 0.30 -1.87 0.14 0.30 -1.85 0.17 -0.10 0.16 0.52 0.01
C 1.03 -2.42 1.74 1.06 -2.39 1.76 1.00 2.66 0.64 0.06
C -0.39 -0.28 0.74 -0.40 -0.27 0.74 -0.62 1.17 0.01 0.01
C -0.29 0.95 0.13 -0.26 0.91 0.13 1.48 -4.00 -0.74 0.10
C 0.47 1.10 -1.12 0.48 1.12 -1.11 -0.65 0.90 0.81 0.01
C 0.64 2.28 -1.72 0.64 2.28 -1.76 1.61 0.09 -2.40 0.05
C 0.11 3.61 -1.32 0.08 3.59 -1.33 -0.92 -0.42 0.20 0.02
F -0.75 4.07 -2.28 -0.76 4.07 -2.28 0.12 -0.12 0.06 0.00
F 1.09 4.51 -1.22 1.09 4.50 -1.21 0.61 0.39 0.03 0.00
H -0.99 -3.92 0.14 -0.98 -3.91 0.12 -0.20 0.65 -0.01 0.00
H -1.91 -2.56 -0.55 -1.91 -2.57 -0.56 -0.33 0.03 -0.27 0.00
H -1.75 -2.73 1.20 -1.75 -2.73 1.20 -0.45 0.23 0.87 0.00
H 1.96 -1.81 1.99 1.95 -1.79 1.96 -1.03 -0.68 -0.56 0.01
H 0.38 -2.25 2.60 0.36 -2.29 2.59 -0.24 -0.22 -0.17 0.01
H 1.34 -3.41 1.69 1.36 -3.43 1.67 0.35 -1.71 -0.09 0.02
H -1.01 -0.32 1.67 -0.98 -0.30 1.66 0.54 -0.02 -0.58 0.01
H -0.75 1.74 0.58 -0.73 1.78 0.58 -1.08 2.06 0.93 0.03
H 0.91 0.23 -1.55 0.94 0.24 -1.54 0.11 -0.29 -0.04 0.00
H 1.27 2.33 -2.67 1.21 2.32 -2.67 -1.00 -0.09 1.44 0.03
H -0.43 3.57 -0.39 -0.46 3.58 -0.38 -0.12 0.19 0.16 0.00

Sum of the work: 0.39 eV. Energy above the relaxed shape: 0.36 eV

CO/C(CCC(C)=O)=N\CCC#N

27
positions, relaxed positions, forces, work
C -0.55 2.66 1.48 -0.58 2.70 1.52 -1.20 2.64 -0.17 0.07
O 0.07 2.23 0.30 0.06 2.22 0.34 0.39 -0.90 0.60 0.01
C 0.67 0.99 0.32 0.63 1.00 0.33 -1.29 1.25 -1.88 0.02
C 0.90 0.28 1.60 0.93 0.27 1.61 2.31 -0.58 0.79 0.04
C 0.56 -1.20 1.49 0.57 -1.20 1.47 0.30 0.46 -1.77 0.02
C -0.91 -1.37 1.21 -0.92 -1.38 1.21 1.23 -1.88 0.26 0.00
C -1.35 -2.72 0.77 -1.37 -2.73 0.74 -0.76 0.30 -2.11 0.04
O -1.66 -0.47 1.36 -1.69 -0.45 1.35 -1.82 2.07 0.16 0.05
N 0.94 0.49 -0.81 0.95 0.45 -0.77 0.49 -1.29 1.40 0.06
C 0.56 1.15 -2.01 0.58 1.12 -2.00 0.10 -0.41 -0.96 0.00
C 0.72 0.14 -3.20 0.77 0.14 -3.16 2.38 -0.88 3.26 0.12
C -0.04 -1.08 -2.93 -0.02 -1.07 -2.94 0.98 1.78 -0.62 0.02
N -0.66 -2.01 -2.71 -0.65 -2.02 -2.74 -1.05 -1.67 0.44 0.00
H -1.05 3.64 1.22 -1.05 3.63 1.23 0.57 -1.16 0.25 0.01
H 0.13 2.90 2.28 0.15 2.91 2.30 0.64 -0.04 0.24 0.01
H -1.32 2.02 1.87 -1.32 1.99 1.87 -0.29 -0.71 -0.17 0.01
H 2.03 0.39 1.78 1.99 0.38 1.83 -1.55 -0.20 0.05 0.03
H 0.36 0.68 2.45 0.38 0.70 2.44 0.08 0.30 -0.25 0.01
H 0.79 -1.73 2.38 0.81 -1.76 2.38 0.32 -0.54 0.90 0.01
H 1.09 -1.67 0.64 1.12 -1.65 0.65 -0.01 0.19 0.47 0.00
H -2.41 -2.86 0.90 -2.44 -2.83 0.88 -0.21 0.18 0.16 0.00
H -1.17 -2.79 -0.35 -1.13 -2.81 -0.32 0.04 0.00 1.17 0.02
H -0.84 -3.52 1.25 -0.83 -3.52 1.27 0.80 -0.77 0.48 0.01
H 1.23 1.99 -2.17 1.22 2.00 -2.18 0.15 0.43 -0.34 0.00
H -0.46 1.54 -1.97 -0.45 1.48 -1.97 -0.18 0.02 -0.02 0.00
H 0.46 0.57 -4.09 0.47 0.59 -4.10 -1.00 1.12 -2.53 0.02
H 1.82 -0.14 -3.28 1.81 -0.15 -3.23 -1.43 0.28 0.18 0.01

Sum of the work: 0.60 eV. Energy above the relaxed shape: 0.61 eV

C/C(=C/c1ccc(Cl)cc1)c1ccc(C#N)cc1

30
positions, relaxed positions, forces, work
C 1.76 -2.82 0.30 1.79 -2.79 0.29 1.31 1.95 0.29 0.05
C 0.88 -1.65 -0.04 0.87 -1.65 -0.03 -0.82 -0.39 -0.77 0.00
C -0.06 -1.77 -1.02 -0.06 -1.76 -1.00 0.59 -0.91 0.31 0.00
C -0.99 -0.76 -1.49 -0.99 -0.73 -1.48 -0.87 1.13 -0.32 0.02
C -2.34 -1.10 -1.85 -2.30 -1.11 -1.83 2.45 1.24 0.58 0.05
C -3.23 -0.16 -2.27 -3.22 -0.17 -2.28 -0.60 -0.64 -0.13 0.00
C -2.84 1.16 -2.37 -2.83 1.15 -2.40 0.03 0.93 -0.50 0.00
Cl -3.98 2.31 -2.97 -3.97 2.33 -2.95 -0.09 0.10 0.01 0.00
C -1.55 1.56 -2.10 -1.54 1.55 -2.09 1.26 -0.95 0.89 0.02
C -0.62 0.59 -1.62 -0.63 0.61 -1.64 -1.79 0.26 -0.88 0.02
C 1.01 -0.44 0.79 1.02 -0.44 0.81 -0.09 0.72 0.64 0.01
C -0.11 0.12 1.44 -0.09 0.10 1.47 1.10 -0.07 0.35 0.02
C 0.02 1.21 2.29 0.05 1.22 2.29 1.89 -0.19 -0.83 0.03
C 1.28 1.80 2.46 1.30 1.81 2.45 1.99 -1.18 -1.11 0.02
C 1.49 2.94 3.26 1.45 2.96 3.29 -0.62 2.76 2.39 0.08
N 1.52 3.89 3.97 1.57 3.89 3.97 0.16 -2.04 -1.66 0.00
C 2.47 1.25 1.84 2.41 1.27 1.81 -2.98 -0.56 -0.54 0.09
C 2.27 0.14 0.99 2.27 0.15 1.00 0.00 0.69 0.72 0.01
H 2.83 -2.54 0.11 2.83 -2.52 0.13 -0.67 -0.22 0.23 0.00
H 1.56 -3.66 -0.29 1.57 -3.66 -0.34 -0.47 -1.25 -0.78 0.02
H 1.69 -3.05 1.36 1.69 -3.09 1.34 -0.03 -0.21 0.29 0.00
H -0.11 -2.76 -1.51 -0.14 -2.73 -1.49 -0.08 0.54 0.25 0.01
H -2.58 -2.09 -1.71 -2.59 -2.14 -1.73 -0.87 -1.94 0.01 0.05
H -4.22 -0.47 -2.56 -4.23 -0.47 -2.53 -0.21 0.16 0.03 0.00
H -1.24 2.60 -2.21 -1.25 2.58 -2.22 -0.16 -0.17 -0.03 0.00
H 0.37 0.89 -1.41 0.39 0.91 -1.41 0.82 0.26 0.19 0.01
H -1.05 -0.35 1.37 -1.06 -0.36 1.35 -0.81 -0.42 -0.32 0.01
H -0.80 1.62 2.79 -0.81 1.63 2.80 -1.17 0.46 0.61 0.01
H 3.42 1.73 1.92 3.38 1.73 1.94 0.41 0.20 0.23 -0.01
H 3.12 -0.25 0.47 3.14 -0.26 0.50 0.30 -0.23 -0.16 0.00

Sum of the work: 0.51 eV. Energy above the relaxed shape: 0.50 eV